Computed electron affinities of radicals (isolated molecules, 298.15 K, machine-learned potential, ±1.8 kJ/mol)

radical      anion         electron affinity (kJ/mol)
C#CCCCC[NH]  C#CCCCC[NH-]  86.8
[C]#CCCCCN   [C-]#CCCCCN   295.6